**Geometry, computed (gas phase, Å, at the energy minimum)**

33
C9H15N3O4S2
H -1.9783 3.0586 2.4790
H 3.1211 2.3994 0.9596
C 0.2932 -0.5125 1.2831
H -1.6196 0.7505 2.4216
O -2.6465 -1.0689 0.5306
N -2.2412 2.5897 1.6251
H 0.0982 -1.3425 -3.2385
O -3.5346 1.0239 -0.4823
S -2.5344 0.3375 0.2836
H 3.4179 2.3634 -0.7822
C 3.4798 1.7849 0.1372
H 1.5532 -1.5603 -1.0139
H -0.1056 -5.2327 0.0091
C -0.3438 -2.4133 -0.8585
C 0.2759 -0.5898 -2.4739
H 4.5227 1.5302 0.3183
H 3.0384 -0.1095 -0.7803
O 1.3171 0.9321 -0.2703
N 0.2471 -3.4733 -0.4703
H 1.1147 0.0375 -2.7663
C 2.6571 0.5261 0.0218
S -1.2216 0.4217 -2.3126
C -2.4424 1.1791 1.8555
O -0.6621 -4.5182 -0.3084
H -0.8090 1.7766 -0.3295
C 0.5227 -1.2191 -1.1067
H 2.6766 -0.0432 0.9543
H -1.4170 -2.3778 -1.0118
H -3.0808 3.0185 1.2616
C 0.3070 -0.0478 -0.1213
C -0.9707 0.7194 -0.5368
N 0.3507 -0.8251 2.3950
H -3.3859 0.8851 2.3280

Structure: CCO[C@]1(C#N)[C@@H](/C=N/O)CS[C@H]1S(=O)(=O)CN